Calculated bond dissociation enthalpies (isolated molecules, 298.15 K, some bonds left out, ±0.02 eV)

**CSc1nccc(C(N)=O)n1**

| bond | radicals formed | bond dissociation enthalpy (eV) |
| --- | --- | --- |
| C-S | [CH3] + NC(=O)c1ccnc([S])n1 | 3.373 |
| C-S | C[S] + NC(=O)c1ccn[c]n1 | 3.779 |
| C-C | CSc1n[c]ccn1 + N[C]=O | 4.270 |
| C-N | CSc1nccc([C]=O)n1 + [NH2] | 4.601 |
| C-H | [CH2]Sc1nccc(C(N)=O)n1 + [H] | 4.128 |
| C-H | CSc1n[c]cc(C(N)=O)n1 + [H] | 4.657 |
| C-H | CSc1nc[c]c(C(N)=O)n1 + [H] | 5.097 |

**CSc1nccc(CN)n1**

| bond | radicals formed | bond dissociation enthalpy (eV) |
| --- | --- | --- |
| C-S | [CH3] + NCc1ccnc([S])n1 | 3.339 |
| C-S | C[S] + NCc1ccn[c]n1 | 3.741 |
| C-C | CSc1n[c]ccn1 + [CH2]N | 4.004 |
| C-N | [CH2]c1ccnc(SC)n1 + [NH2] | 3.287 |
| C-H | [CH2]Sc1nccc(CN)n1 + [H] | 4.113 |
| C-H | CSc1n[c]cc(CN)n1 + [H] | 4.625 |
| C-H | CSc1nc[c]c(CN)n1 + [H] | 4.975 |
| C-H | CSc1nccc([CH]N)n1 + [H] | 3.255 |
| N-H | CSc1nccc(C[NH])n1 + [H] | 4.320 |

**CSc1nccc(O)n1**

| bond | radicals formed | bond dissociation enthalpy (eV) |
| --- | --- | --- |
| C-S | [CH3] + Oc1ccnc([S])n1 | 3.364 |
| C-S | C[S] + Oc1ccn[c]n1 | 3.775 |
| C-O | CSc1n[c]ccn1 + [OH] | 5.043 |
| C-H | [CH2]Sc1nccc(O)n1 + [H] | 4.130 |
| C-H | CSc1n[c]cc(O)n1 + [H] | 4.679 |
| C-H | CSc1nc[c]c(O)n1 + [H] | 5.064 |
| O-H | CSc1nccc([O])n1 + [H] | 4.381 |